Distorted molecules, calculated positions (Å) and forces (eV/Å, ±0.009). Atoms in the order of the SMILES, hydrogens last

**FC(F)(F)OC[C@H](Cl)c1ccc(Cl)cc1**

Energy above the relaxed shape: 2.246 eV

| atom | x (Å) | y (Å) | z (Å) | Fx (eV/Å) | Fy (eV/Å) | Fz (eV/Å) |
| --- | --- | --- | --- | --- | --- | --- |
| F1 | 1.838 | 1.257 | -3.483 | -0.093 | -0.719 | 1.122 |
| C2 | 1.654 | 0.200 | -2.558 | -4.163 | 1.790 | -4.827 |
| F3 | 1.749 | -0.868 | -3.259 | 0.620 | -2.046 | -0.923 |
| F4 | 2.554 | 0.292 | -1.731 | 3.194 | 0.328 | 3.695 |
| O5 | 0.362 | 0.223 | -2.127 | 0.866 | 1.585 | 1.508 |
| C6 | 0.096 | 1.436 | -1.367 | -2.178 | 2.420 | -2.807 |
| C7 | -1.131 | 1.165 | -0.527 | 1.220 | -0.810 | 0.768 |
| Cl8 | -1.623 | 2.650 | 0.255 | -0.359 | 0.705 | -0.042 |
| C9 | -0.832 | 0.136 | 0.503 | 1.715 | -0.657 | 2.431 |
| C10 | -1.380 | -1.152 | 0.443 | 4.922 | 0.345 | 5.451 |
| C11 | -0.984 | -2.169 | 1.372 | 1.420 | 5.727 | 0.849 |
| C12 | -0.127 | -1.723 | 2.486 | -3.874 | -8.110 | -2.626 |
| Cl13 | 0.265 | -3.017 | 3.624 | -0.034 | 0.737 | -0.150 |
| C14 | 0.393 | -0.565 | 2.511 | 4.118 | 5.452 | 3.064 |
| C15 | 0.099 | 0.402 | 1.576 | -2.069 | -0.334 | -1.966 |
| H16 | 0.904 | 1.812 | -0.758 | 0.446 | -0.319 | 0.015 |
| H17 | -0.251 | 2.359 | -2.136 | 1.248 | -2.503 | 1.776 |
| H18 | -1.891 | 0.759 | -1.137 | -1.065 | 0.081 | -0.813 |
| H19 | -1.984 | -1.356 | -0.269 | -4.134 | -1.568 | -4.716 |
| H20 | -1.470 | -3.051 | 1.369 | -1.110 | -2.949 | 0.054 |
| H21 | 1.092 | -0.344 | 3.416 | -1.239 | -0.080 | -1.843 |
| H22 | 0.443 | 1.387 | 1.727 | 0.550 | 0.923 | -0.020 |

Bond to hydrogen, length, relaxed length, force on H away from its neighbour:
C6–H16 1.079 1.090 0.231
C6–H17 1.250 1.088 -3.286
C7–H18 1.056 1.087 1.205
C10–H19 0.956 1.082 6.461
C11–H20 1.007 1.079 3.118
C14–H21 1.165 1.079 -2.191
C15–H22 1.054 1.081 1.039

**O=C(/C=C(\O)[SiH3])CCF**

Energy above the relaxed shape: 0.532 eV

| atom | x (Å) | y (Å) | z (Å) | Fx (eV/Å) | Fy (eV/Å) | Fz (eV/Å) |
| --- | --- | --- | --- | --- | --- | --- |
| O1 | 0.652 | 1.208 | 1.018 | -0.014 | 0.020 | 0.011 |
| C2 | 0.561 | 0.115 | 0.449 | 0.034 | -0.016 | -0.017 |
| C3 | -0.528 | -0.184 | -0.462 | -0.023 | -0.020 | -0.029 |
| C4 | -1.500 | 0.730 | -0.730 | -0.086 | 0.063 | 0.066 |
| O5 | -1.512 | 1.947 | -0.177 | 0.007 | -0.022 | -0.014 |
| Si6 | -2.933 | 0.395 | -1.904 | -2.262 | 0.198 | 1.376 |
| C7 | 1.597 | -0.952 | 0.691 | -0.034 | -0.015 | -0.013 |
| C8 | 2.659 | -0.507 | 1.667 | 0.021 | 0.002 | -0.013 |
| F9 | 3.575 | -1.538 | 1.825 | -0.002 | -0.007 | -0.002 |
| H10 | -0.567 | -1.153 | -0.938 | 0.000 | -0.007 | 0.007 |
| H11 | -0.720 | 1.998 | 0.410 | -0.005 | 0.000 | -0.010 |
| H12 | -4.452 | 0.530 | -1.014 | 2.512 | -0.227 | -1.477 |
| H13 | -2.902 | 1.384 | -2.994 | -0.075 | -0.001 | 0.051 |
| H14 | -2.762 | -0.968 | -2.434 | -0.068 | 0.013 | 0.038 |
| H15 | 2.051 | -1.223 | -0.265 | 0.001 | 0.011 | 0.011 |
| H16 | 1.097 | -1.849 | 1.060 | -0.001 | -0.006 | 0.001 |
| H17 | 3.194 | 0.367 | 1.303 | 0.005 | 0.007 | 0.004 |
| H18 | 2.235 | -0.280 | 2.642 | -0.007 | 0.008 | 0.012 |

Bond to hydrogen, length, relaxed length, force on H away from its neighbour:
C3–H10 1.080 1.080 0.003
O5–H11 0.987 0.987 -0.010
Si6–H12 1.766 1.472 -2.923
Si6–H13 1.472 1.472 -0.040
Si6–H14 1.472 1.472 -0.034
C7–H15 1.092 1.092 -0.012
C7–H16 1.091 1.091 0.006
C8–H17 1.087 1.087 0.007
C8–H18 1.087 1.087 0.015